# Isomers, computed (gas phase, 298.15 K)

## C12H23N5 (±1.1 kJ/mol)

isomer: ΔH relative to the lowest isomer listed (kJ/mol)
- C=C[C@@H]1NC[C@@H]2NC[C@H](NC)[C@@]23CNCN[C@@H]13: 0.0
- C=C[C@@H]1NC[C@@H]2NC[C@H](NC)[C@@]23CNCN[C@H]13: 24.7
- C=C[C@@H]1NC[C@@H]2NC[C@H](NC)[C@]23CNCN[C@@H]13: 95.7

## C12H19F3N2O3 (±1.3 kJ/mol)

- COC(=O)C[C@@H]1N[C@@H]2CNC[C@@H](C)[C@@H]2[C@H]1OC(F)(F)F: 0.0
- COC(=O)C[C@@H]1N[C@H]2CNC[C@@H](C)[C@@H]2[C@H]1OC(F)(F)F: 10.3
- COC(=O)C[C@@H]1N[C@H]2CNC[C@@H](C)[C@H]2[C@@H]1OC(F)(F)F: 11.6
- COC(=O)C[C@@H]1N[C@@H]2CNC[C@@H](C)[C@H]2[C@H]1OC(F)(F)F: 20.8

## C5H9NO3S (±1.9 kJ/mol)

- CC(=O)COC(=O)[C@@H](N)S: 0.0
- CO/C(CC(=O)O)=N/CS: 9.3
- O=C(O)[C@@H]1CN(S)CCO1: 47.0
- CS(=O)(=O)CC(=C=O)CN: 119.9
- CC(=O)[C@@H]1N[C@H]1S(C)(=O)=O: 128.6
- CO[C@@H]1CS[C@@H]([N+](=O)[O-])C1: 296.8

## C10H11BrFN5O6 (±1.4 kJ/mol)

- CO[C@@H](O[C@@H]1O[C@@](C=O)(/C(Br)=N/O)N(C=O)[C@H]1F)n1nccn1: 0.0
- CO[C@@H](O[C@@H]1O[C@@](C=O)(/C(Br)=N/O)N(C=O)[C@@H]1F)n1nccn1: 11.2
- CO[C@@H](O[C@@H]1O[C@](C=O)(/C(Br)=N/O)N(C=O)[C@@H]1F)n1nccn1: 22.0
- CO[C@@H](O[C@@H]1O[C@@](C=O)(/C(Br)=N\O)N(C=O)[C@H]1F)n1nccn1: 24.4

## C6H9F3O2S (±0.9 kJ/mol)

- FC(F)(F)O[C@@H]1CCO[C@@H](S)C1: 0.0
- FC(F)(F)O[C@@H]1CCO[C@H](S)C1: 1.1

## C7H9NO3S (±2 kJ/mol)

- CC(=O)c1ccc(S(C)(=O)=O)[nH]1: 0.0
- CO[C@@H](Nc1cccs1)C(=O)O: 12.1
- CS(=O)(=O)c1ccc(CO)nc1: 28.0
- CS(=O)(=O)c1cccc(CO)n1: 28.1
- CS(=O)(=O)c1ccnc(CO)c1: 30.9
- CON[C@@H](C(=O)O)c1cccs1: 133.3
- C#CN1C[C@@H](S(C)(=O)=O)CC1=O: 159.2
- C[S@@](=O)C[C@@H](N=O)c1ccco1: 329.0

## C5H10O3S (±0.8 kJ/mol)

- C/C=C/COS(C)(=O)=O: 0.0
- C/C=C\COS(C)(=O)=O: 6.4

## C13H13ClO (±3 kJ/mol)

- C=C[C@@H]1CC[C@@H](c2ccc(Cl)cc2)C1=O: 0.0
- CC(=O)C/C=C/C=C/c1ccc(Cl)cc1: 26.6
- ClC[C@H]1C=C[C@@H](Oc2ccccc2)C=C1: 68.9
- O=C(/C=C/C1CC1)Cc1ccc(Cl)cc1: 76.8
- O=C=C(Cc1ccc(Cl)cc1)C1CCC1: 104.0
- ClC/C=C/C=C/C=C\Oc1ccccc1: 114.3
- C=CC(=C)CO/C=C\c1ccc(Cl)cc1: 134.3
- C=CO[C@@H](C=C)/C=C/c1ccc(Cl)cc1: 148.8